## Computed geometry of O=C(Nc1cn[nH]n1)[C@@]1(Br)CCC[C@@H]2NCCC[C@H]21, C12H18BrN5O (gas phase, Å, at the energy minimum)

Rotational constants (GHz): 0.428, 0.215, 0.179

37
O=C(Nc1cn[nH]n1)[C@@]1(Br)CCC[C@@H]2NCCC[C@H]21 C12H18BrN5O
O -1.368 1.243 0.388
C -1.457 0.145 -0.135
N -2.385 -0.770 0.232
C -3.308 -0.563 1.248
C -3.540 0.538 2.087
N -4.550 0.221 2.899
N -4.873 -1.002 2.533
N -4.166 -1.535 1.546
C -0.435 -0.229 -1.217
Br -0.932 -1.915 -2.136
C -0.407 0.883 -2.274
C 0.953 0.951 -2.945
C 2.005 1.402 -1.931
C 1.765 0.830 -0.524
N 3.063 0.538 0.083
C 2.958 0.037 1.447
C 2.254 -1.307 1.412
C 0.874 -1.145 0.787
C 0.960 -0.473 -0.582
H -2.421 -1.654 -0.248
H -3.044 1.487 2.129
H -5.615 -1.510 2.977
H -0.599 1.821 -1.750
H -1.215 0.729 -2.986
H 0.920 1.641 -3.787
H 1.208 -0.029 -3.354
H 2.014 2.493 -1.874
H 2.996 1.083 -2.256
H 1.192 1.546 0.081
H 3.630 1.376 0.060
H 3.964 -0.065 1.853
H 2.397 0.721 2.102
H 2.160 -1.712 2.420
H 2.855 -2.004 0.824
H 0.374 -2.111 0.694
H 0.268 -0.526 1.455
H 1.508 -1.137 -1.256